# Reaction thermochemistry (calculated, gas phase, 298.15 K, machine-learned potential, ±3 kJ/mol)

reaction                                                                               ΔH (kJ/mol)
CC(=O)CC1CC=CCC1 + Br = CC(=O)CC1CCCC(Br)C1                                            -77.0
CC(=O)CC1CC=CCC1 + O = CC(=O)CC1CCC(O)CC1                                              -44.1
CC(=O)CC1CC=CCC1 + [H][H] = CC(O)CC1CC=CCC1                                            -52.9
CC(=O)CC1CC=CCC1 + O = CC(=O)CC1CCCC(O)C1                                              -44.7
CC(=O)CC1CCC=CC1c1ccccc1 + C = CC=O + CCC1CCC=CC1c1ccccc1                              45.4
CC(=O)CC1CCC=CC1c1ccccc1 + O[N+](=O)[O-] = CC(=O)CC1CCC=CC1c1cccc([N+](=O)[O-])c1 + O  -129.9
CC(=O)CC1CCC=CC1c1ccccc1 + Cl = CC(=O)CC1CCCC(Cl)C1c1ccccc1                            -66.5
CC(=O)CC1CCC=CC1c1ccccc1 + ClCl = CC(=O)CC1C(Cl)CC=CC1c1ccccc1 + Cl                    -135.9
CC(=O)NC1C=CCCC1 + Br = CC(=O)NC1CCCCC1Br                                              -81.0
CC(=O)NC1C=CCCC1 + O = CC(=O)O + NC1C=CCCC1                                            25.9
CC(=O)NC1C=CCCC1 + ClCl = CC(=O)NC1C=CCCC1Cl + Cl                                      -133.2
CC(=O)NC1C=CCCC1 + O = CC(=O)NC1CCCC(O)C1                                              -51.5
CC(=O)NC1C=CCCC1C(C)C + [H][H] = CC(=O)NC1CCCCC1C(C)C                                  -118.6
CC(=O)NC1C=CCCC1C(C)C + O = CC(=O)O + CC(C)C1CCC=CC1N                                  28.1
CC(=O)NC1C=CCCC1C(C)C + ClCl = CC(=O)NC1(Cl)C=CCCC1C(C)C + Cl                          -110.6
CC(=O)NC1C=CCCC1C(C)C + ClCl = CC(C)C1CCC=CC1NC(=O)CCl + Cl                            -114.2
CC(=O)NC1C=CCCC1C=O + Br = CC(=O)NC1CC(Br)CCC1C=O                                      -72.8
CC(=O)NC1C=CCCC1C=O + [H][H] = CC(=O)NC1C=CCCC1CO                                      -88.4
CC(=O)NC1C=CCCC1C=O + ClCl = CC(=O)NC1C=CC(Cl)CC1C=O + Cl                              -126.0
CC(=O)NC1C=CCCC1C=O + ClCl = CC(=O)NC1(Cl)C=CCCC1C=O + Cl                              -118.6
CC(=O)NC1C=CCCC1S(C)(=O)=O + Br = CC(=O)NC1CC(Br)CCC1S(C)(=O)=O                        -73.3
CC(=O)NC1C=CCCC1S(C)(=O)=O + Br = CC(=O)NC1C(Br)CCCC1S(C)(=O)=O                        -75.8
CC(=O)NC1C=CCCC1S(C)(=O)=O + O = CC(=O)NC1C(O)CCCC1S(C)(=O)=O                          -50.1
CC(=O)NC1C=CCCC1S(C)(=O)=O + ClCl = CC(=O)NC1C=CCC(Cl)C1S(C)(=O)=O + Cl                -124.8